**Computed conformers (isolated molecules, atoms numbered as in the SMILES, hydrogens last, ±0.004 eV)**

CC(=O)CNc1ccnc(O)c1:

conformer,shape,ΔE (eV)
1,C1-C2-C4-N5 175°; C2-C4-N5-C6 168°; C4-N5-C6-C7 -170°; N9-C10-O11-H21 0°,0.000
2,C1-C2-C4-N5 -172°; C2-C4-N5-C6 -165°; C4-N5-C6-C7 -14°; N9-C10-O11-H21 0°,0.026
3,C1-C2-C4-N5 -26°; C2-C4-N5-C6 -77°; C4-N5-C6-C7 -169°; N9-C10-O11-H21 0°,0.095

CC(=O)CNc1nccc(N)n1:

conformer,shape,ΔE (eV)
1,C1-C2-C4-N5 178°; C2-C4-N5-C6 171°; C4-N5-C6-N7 6°; C9-C10-N11-H21 23°,0.000
2,C1-C2-C4-N5 -175°; C2-C4-N5-C6 -177°; C4-N5-C6-N7 177°; C9-C10-N11-H21 -23°,0.020
3,C1-C2-C4-N5 -160°; C2-C4-N5-C6 64°; C4-N5-C6-N7 17°; C9-C10-N11-H21 -23°,0.031
4,C1-C2-C4-N5 159°; C2-C4-N5-C6 -65°; C4-N5-C6-N7 -16°; C9-C10-N11-H21 -22°,0.037
5,C1-C2-C4-N5 -165°; C2-C4-N5-C6 65°; C4-N5-C6-N7 -165°; C9-C10-N11-H21 23°,0.055